Reaction thermochemistry (calculated, isolated molecules, 298.15 K, from a machine-learned potential, ±0.7 kcal/mol)

reaction	reaction enthalpy (kcal/mol)
CCCN(C)C(=O)CC(N)=O + chlorine, ClCl → CCCN(C)C(=O)C(Cl)C(N)=O + hydrogen chloride, Cl	-23.2
CCCN(C)C(=O)CC(N)=O + methane, C → acetamide, CC(N)=O + CCCN(C)C(C)=O	4.6